## Enthalpies of homolysis, calculated (gas phase, 298.15 K, machine-learned potential, ±0.6 kcal/mol)

### O=NOCC=CCc1ccccc1

bond: radicals formed | enthalpy of homolysis (kcal/mol)
- N-O: [N]=O + [O]CC=CCc1ccccc1 | 41.4
- C-O: [O]N=O + [CH2]C=CCc1ccccc1 | 45.2
- C-H: O=NOCC=C[CH]c1ccccc1 + hydrogen atom, [H] | 81.8
- C-H: O=NO[CH]C=CCc1ccccc1 + hydrogen atom, [H] | 82.7
- C-C: [CH2]C=CCON=O + phenyl radical, [c]1ccccc1 | 88.5
- C-C: [CH]=CCON=O + benzyl radical, [CH2]c1ccccc1 | 90.0
- C-C: [CH2]ON=O + [CH]=CCc1ccccc1 | 99.2
- C-H: O=NOCC=[C]Cc1ccccc1 + hydrogen atom, [H] | 108.6
- C-H: O=NOC[C]=CCc1ccccc1 + hydrogen atom, [H] | 110.4
- C-H: O=NOCC=CCc1c[c]ccc1 + hydrogen atom, [H] | 112.6
- C-H: O=NOCC=CCc1[c]cccc1 + hydrogen atom, [H] | 112.8
- C-H: O=NOCC=CCc1cc[c]cc1 + hydrogen atom, [H] | 112.9

### CCc1cc(OC(C)=O)cc(C2CC2)c1

- C-O: CCc1cc([O])cc(C2CC2)c1 + acetyl radical, C[C]=O | 75.7
- C-C: methyl radical, [CH3] + [CH2]c1cc(OC(C)=O)cc(C2CC2)c1 | 77.6
- C-H: C[CH]c1cc(OC(C)=O)cc(C2CC2)c1 + hydrogen atom, [H] | 88.3
- C-C: CCc1cc(O[C]=O)cc(C2CC2)c1 + methyl radical, [CH3] | 94.5
- C-H: CCc1cc(OC(C)=O)cc([C]2CC2)c1 + hydrogen atom, [H] | 97.8
- C-H: [CH2]C(=O)Oc1cc(CC)cc(C2CC2)c1 + hydrogen atom, [H] | 98.6
- C-O: CCc1c[c]cc(C2CC2)c1 + CC([O])=O | 100.1
- C-H: [CH2]Cc1cc(OC(C)=O)cc(C2CC2)c1 + hydrogen atom, [H] | 101.7
- C-C: ethyl radical, [CH2]C + CC(=O)Oc1c[c]cc(C2CC2)c1 | 102.5
- C-H: CCc1cc(OC(C)=O)cc(C2[CH]C2)c1 + hydrogen atom, [H] | 108.2
- C-H: CCc1[c]c(C2CC2)cc(OC(C)=O)c1 + hydrogen atom, [H] | 112.7
- C-C: CCc1c[c]cc(OC(C)=O)c1 + [CH]1CC1 | 112.9
- C-H: CCc1cc(OC(C)=O)[c]c(C2CC2)c1 + hydrogen atom, [H] | 113.0
- C-H: CCc1[c]c(OC(C)=O)cc(C2CC2)c1 + hydrogen atom, [H] | 113.9

### COc1cc(Cc2ccccc2)c(C#N)o1

- C-O: methyl radical, [CH3] + N#Cc1oc([O])cc1Cc1ccccc1 | 47.6
- C-H: COc1cc([CH]c2ccccc2)c(C#N)o1 + hydrogen atom, [H] | 81.6
- C-C: [CH2]c1cc(OC)oc1C#N + phenyl radical, [c]1ccccc1 | 90.3
- C-H: [CH2]Oc1cc(Cc2ccccc2)c(C#N)o1 + hydrogen atom, [H] | 99.7
- C-C: COc1c[c]c(C#N)o1 + benzyl radical, [CH2]c1ccccc1 | 100.4
- C-O: methoxy radical, C[O] + N#Cc1o[c]cc1Cc1ccccc1 | 110.7
- C-H: COc1cc(Cc2c[c]ccc2)c(C#N)o1 + hydrogen atom, [H] | 112.6
- C-H: COc1cc(Cc2[c]cccc2)c(C#N)o1 + hydrogen atom, [H] | 112.7
- C-H: COc1cc(Cc2cc[c]cc2)c(C#N)o1 + hydrogen atom, [H] | 113.0
- C-H: COc1[c]c(Cc2ccccc2)c(C#N)o1 + hydrogen atom, [H] | 121.5
- C-C: COc1cc(Cc2ccccc2)[c]o1 + [C]#N | 142.2

### Cc1cccc(Oc2ccccc2C(F)F)c1

- C-O: Cc1cccc([O])c1 + FC(F)c1[c]cccc1 | 80.9
- C-O: Cc1c[c]ccc1 + [O]c1ccccc1C(F)F | 81.1
- C-H: [CH2]c1cccc(Oc2ccccc2C(F)F)c1 + hydrogen atom, [H] | 89.7
- C-H: Cc1cccc(Oc2ccccc2[C](F)F)c1 + hydrogen atom, [H] | 96.0
- C-C: methyl radical, [CH3] + FC(F)c1ccccc1Oc1c[c]ccc1 | 103.4
- C-C: Cc1cccc(Oc2[c]cccc2)c1 + F[CH]F | 106.8
- C-F: Cc1cccc(Oc2ccccc2[CH]F)c1 + fluorine atom, [F] | 107.4
- C-H: Cc1c[c]cc(Oc2ccccc2C(F)F)c1 + hydrogen atom, [H] | 112.7
- C-H: Cc1cccc(Oc2c[c]ccc2C(F)F)c1 + hydrogen atom, [H] | 112.8
- C-H: Cc1[c]ccc(Oc2ccccc2C(F)F)c1 + hydrogen atom, [H] | 113.4
- C-H: Cc1cccc(Oc2cc[c]cc2C(F)F)c1 + hydrogen atom, [H] | 113.7
- C-H: Cc1[c]c(Oc2ccccc2C(F)F)ccc1 + hydrogen atom, [H] | 113.8
- C-H: Cc1cccc(Oc2[c]cccc2C(F)F)c1 + hydrogen atom, [H] | 114.0
- C-H: Cc1cccc(Oc2ccc[c]c2C(F)F)c1 + hydrogen atom, [H] | 114.2
- C-H: Cc1cc[c]c(Oc2ccccc2C(F)F)c1 + hydrogen atom, [H] | 114.3

### CN(C)c1cccc(C(=O)CC#N)c1

- C-N: methyl radical, [CH3] + C[N]c1cccc(C(=O)CC#N)c1 | 71.5
- C-C: CN(C)c1cccc([C]=O)c1 + [CH2]C#N | 74.8
- C-H: CN(C)c1cccc(C(=O)[CH]C#N)c1 + hydrogen atom, [H] | 90.2
- C-H: [CH2]N(C)c1cccc(C(=O)CC#N)c1 + hydrogen atom, [H] | 90.4
- C-N: C[N]C + N#CCC(=O)c1c[c]ccc1 | 95.9
- C-C: CN(C)c1c[c]ccc1 + N#CC[C]=O | 100.7
- C-H: CN(C)c1[c]c(C(=O)CC#N)ccc1 + hydrogen atom, [H] | 110.3
- C-H: CN(C)c1[c]ccc(C(=O)CC#N)c1 + hydrogen atom, [H] | 111.4
- C-C: [CH2]C(=O)c1cccc(N(C)C)c1 + [C]#N | 112.5
- C-H: CN(C)c1c[c]cc(C(=O)CC#N)c1 + hydrogen atom, [H] | 112.8
- C-H: CN(C)c1cc[c]c(C(=O)CC#N)c1 + hydrogen atom, [H] | 112.9

### O=C1CC(C(F)(F)F)CCN1Cl

- Cl-N: O=C1CC(C(F)(F)F)CC[N]1 + chlorine atom, [Cl] | 63.3
- C-H: O=C1CC(C(F)(F)F)C[CH]N1Cl + hydrogen atom, [H] | 93.3
- C-H: O=C1[CH]C(C(F)(F)F)CCN1Cl + hydrogen atom, [H] | 95.6
- C-C: O=C1C[CH]CCN1Cl + F[C](F)F | 99.0
- C-H: O=C1C[C](C(F)(F)F)CCN1Cl + hydrogen atom, [H] | 100.0
- C-H: O=C1CC(C(F)(F)F)[CH]CN1Cl + hydrogen atom, [H] | 101.4
- C-F: O=C1CC([C](F)F)CCN1Cl + fluorine atom, [F] | 127.6

### C=C(Br)C1CCCC1

- C-Br: C=[C]C1CCCC1 + bromine atom, [Br] | 79.9
- C-H: C=C(Br)[C]1CCCC1 + hydrogen atom, [H] | 82.3
- C-H: C=C(Br)C1[CH]CCC1 + hydrogen atom, [H] | 97.0
- C-H: C=C(Br)C1C[CH]CC1 + hydrogen atom, [H] | 97.2
- C-C: C=[C]Br + [CH]1CCCC1 | 97.7
- C-H: [CH]=C(Br)C1CCCC1 + hydrogen atom, [H] | 110.0

### CNc1ncc2c(n1)CCCCO2

- C-N: methyl radical, [CH3] + [NH]c1ncc2c(n1)CCCCO2 | 82.5
- C-H: CNc1ncc2c(n1)[CH]CCCO2 + hydrogen atom, [H] | 90.2
- C-H: [CH2]Nc1ncc2c(n1)CCCCO2 + hydrogen atom, [H] | 91.6
- N-H: C[N]c1ncc2c(n1)CCCCO2 + hydrogen atom, [H] | 98.3
- C-H: CNc1ncc2c(n1)C[CH]CCO2 + hydrogen atom, [H] | 98.9
- C-H: CNc1ncc2c(n1)CCC[CH]O2 + hydrogen atom, [H] | 99.0
- C-H: CNc1ncc2c(n1)CC[CH]CO2 + hydrogen atom, [H] | 99.9
- C-N: C[NH] + [c]1ncc2c(n1)CCCCO2 | 107.0
- C-H: CNc1n[c]c2c(n1)CCCCO2 + hydrogen atom, [H] | 107.3